Calculated isomers (isolated molecules, 298.15 K)

C7H12O2 (±0.19 kcal/mol):

isomer           ΔH relative to the lowest isomer listed (kcal/mol)
C=C(C)/C=C/OCCO  0.0
C=C(C)/C=C\OCCO  2.6

C8H5ClN2O2 (±0.6 kcal/mol):

isomer                            ΔH relative to the lowest isomer listed (kcal/mol)
O=C(O)c1nc2ccc(Cl)cc2[nH]1        0.0
O=[N+]([O-])c1c[nH]c2cc(Cl)ccc12  81.0

C4H8N2OS (±0.18 kcal/mol):

isomer              ΔH relative to the lowest isomer listed (kcal/mol)
O/N=C/[C@@H]1NCCS1  0.0
O/N=C\[C@@H]1NCCS1  0.2